Calculated acidities (isolated molecules, 298.15 K, ±0.6 kcal/mol):

O=C(NC[N+](=O)[O-])c1cccc(O)c1

| ion formed | atom | deprotonation enthalpy (kcal/mol) |
| --- | --- | --- |
| O=C(NC[N+](=O)[O-])c1cccc([O-])c1 | O | 336.4 |
| O=C([N-]C[N+](=O)[O-])c1cccc(O)c1 | N | 337.3 |
| O=C(N[CH-][N+](=O)[O-])c1cccc(O)c1 | C | 340.9 |

CC(=O)Oc1ccnc(C(C)(C)C)c1

| ion formed | atom | deprotonation enthalpy (kcal/mol) |
| --- | --- | --- |
| [CH2-]C(=O)Oc1ccnc(C(C)(C)C)c1 | C | 355.4 |

OB(O)[SiH2]COC(F)(F)F

| ion formed | atom | deprotonation enthalpy (kcal/mol) |
| --- | --- | --- |
| [O-]B(O)[SiH2]COC(F)(F)F | O | 340.7 |

CC1CC(=O)N1

| ion formed | atom | deprotonation enthalpy (kcal/mol) |
| --- | --- | --- |
| CC1CC(=O)[N-]1 | N | 359.0 |
| CC1[CH-]C(=O)N1 | C | 375.5 |

CC(=O)c1cccc(CC(C)(C)C)c1

| ion formed | atom | deprotonation enthalpy (kcal/mol) |
| --- | --- | --- |
| [CH2-]C(=O)c1cccc(CC(C)(C)C)c1 | C | 362.4 |

CC(=O)OCC(=O)OCC(N)=O

| ion formed | atom | deprotonation enthalpy (kcal/mol) |
| --- | --- | --- |
| [CH2-]C(=O)OCC(=O)OCC(N)=O | C | 350.9 |
| CC(=O)OCC(=O)OCC([NH-])=O | N | 351.9 |
| CC(=O)O[CH-]C(=O)OCC(N)=O | C | 354.6 |
| CC(=O)OCC(=O)O[CH-]C(N)=O | C | 365.1 |

CCC(C(=O)NCOC(C)=O)S(C)(=O)=O

| ion formed | atom | deprotonation enthalpy (kcal/mol) |
| --- | --- | --- |
| CC[C-](C(=O)NCOC(C)=O)S(C)(=O)=O | C | 340.4 |
| CCC(C(=O)[N-]COC(C)=O)S(C)(=O)=O | N | 341.7 |
| [CH2-]S(=O)(=O)C(CC)C(=O)NCOC(C)=O | C | 354.5 |
| [CH2-]C(=O)OCNC(=O)C(CC)S(C)(=O)=O | C | 356.3 |